# Computed reaction energies (gas phase, 298.15 K, machine-learned potential, ±0.6 kcal/mol)

reaction	type	ΔH (kcal/mol)
COC(C)(O)C1CO1 + ClCl (chlorine) → COC(C)(O)C1OC1Cl + Cl (hydrogen chloride)	chlorination of a saturated carbon	-30.1
COC(C)(O)CB(O)O → C=C(CB(O)O)OC + O (water)	loss of water	15.8
COC(C)(O)CC(C)=O + [H][H] (hydrogen) → COC(C)(O)CC(C)O	hydrogenation of the C=O bond	-12.6
COC(C)(O)Cc1ccccc1 + O[N+](=O)[O-] (nitric acid) → COC(C)(O)Cc1ccc([N+](=O)[O-])cc1 + O (water)	nitration of the aromatic ring with nitric acid	-30.8
COC(C)(O)Cl → C=C(O)OC + Cl (hydrogen chloride)	loss of hydrogen chloride	16.9
COC(C)(O)N(C)C → C=C(OC)N(C)C + O (water)	loss of water	15.5
COC(C)(O)NC(C)=O → C=C(NC(C)=O)OC + O (water)	loss of water	19.5
COC(C)(O)OC + ClCl (chlorine) → COC(O)(CCl)OC + Cl (hydrogen chloride)	chlorination of a saturated carbon	-26.8